# Effects of one substituent, calculated (isolated molecules, 298.15 K, from a machine-learned potential, ±0.02 eV)

## Bond dissociation enthalpy

| substituent | molecule | product | bond dissociation enthalpy (eV) |
| --- | --- | --- | --- |
| 4-fluorophenyl | N#CCCSSCc1ccc(F)cc1 | N#CCCS[S] + [CH2]c1ccc(F)cc1 | 2.155 |
| bromo | N#CCCSSCBr | N#CCCS[S] + [CH2]Br | 2.523 |
| vinyl | C=CCSSCCC#N | [CH2]C=C + N#CCCS[S] | 2.020 |
| H | CSSCCC#N | [CH3] + N#CCCS[S] | 2.595 |
| 4-methylphenyl | Cc1ccc(CSSCCC#N)cc1 | [CH2]c1ccc(C)cc1 + N#CCCS[S] | 2.235 |
| methoxy | COCSSCCC#N | [CH2]OC + N#CCCS[S] | 2.526 |

## Deprotonation enthalpy

| substituent | molecule | product | deprotonation enthalpy (eV) |
| --- | --- | --- | --- |
| methylthio | CSc1cc(N(C)C)n[nH]1 | CSc1cc(N(C)C)n[n-]1 | 15.119 |
| chloro | CN(C)c1cc(Cl)[nH]n1 | CN(C)c1cc(Cl)[n-]n1 | 14.939 |
| acetamido | CC(=O)Nc1cc(N(C)C)n[nH]1 | CC(=O)Nc1cc(N(C)C)n[n-]1 | 14.990 |
| methoxycarbonyl | COC(=O)c1cc(N(C)C)n[nH]1 | COC(=O)c1cc(N(C)C)n[n-]1 | 15.005 |
| H | CN(C)c1cc[nH]n1 | CN(C)c1cc[n-]n1 | 15.399 |
| ethyl | CCc1cc(N(C)C)n[nH]1 | CCc1cc(N(C)C)n[n-]1 | 15.382 |
| acetoxy | CC(=O)Oc1cc(N(C)C)n[nH]1 | CC(=O)Oc1cc(N(C)C)n[n-]1 | 14.908 |
| vinyl | C=Cc1cc(N(C)C)n[nH]1 | C=Cc1cc(N(C)C)n[n-]1 | 15.147 |
| nitro | CN(C)c1cc([N+](=O)[O-])[nH]n1 | CN(C)c1cc([N+](=O)[O-])[n-]n1 | 14.471 |
| methylsulfonyl | CN(C)c1cc(S(C)(=O)=O)[nH]n1 | CN(C)c1cc(S(C)(=O)=O)[n-]n1 | 14.566 |
| amino | CN(C)c1cc(N)[nH]n1 | CN(C)c1cc(N)[n-]n1 | 15.344 |
| cyclopropyl | CN(C)c1cc(C2CC2)[nH]n1 | CN(C)c1cc(C2CC2)[n-]n1 | 15.328 |

## Proton affinity

| substituent | molecule | product | proton affinity (eV) |
| --- | --- | --- | --- |
| ethynyl | C#CCC(N)(C#N)COC | C#CCC([NH3+])(C#N)COC | 9.237 |
| 4-aminophenyl | COCC(N)(C#N)Cc1ccc(N)cc1 | COCC([NH3+])(C#N)Cc1ccc(N)cc1 | 9.559 |
| 4-methylphenyl | COCC(N)(C#N)Cc1ccc(C)cc1 | COCC([NH3+])(C#N)Cc1ccc(C)cc1 | 9.465 |
| fluoro | COCC(N)(C#N)CF | COCC([NH3+])(C#N)CF | 9.043 |
| methylsulfonyl | COCC(N)(C#N)CS(C)(=O)=O | COCC([NH3+])(C#N)CS(C)(=O)=O | 9.276 |
| methylthio | COCC(N)(C#N)CSC | COCC([NH3+])(C#N)CSC | 9.334 |
| H | COCC(C)(N)C#N | COCC(C)([NH3+])C#N | 9.122 |